**Computed conformers of O=C(O)c1nnc(O)s1 (isolated molecules, atoms numbered as in the SMILES, hydrogens last, ±0.1 kcal/mol)**

conformer	shape	energy above the lowest (kcal/mol)
1	O1-C2-O3-H10 180°; O1-C2-C4-N5 180°; N6-C7-O8-H11 0°; hydrogen bond O3-H···N5 2.13 Å	0.00
2	O1-C2-O3-H10 0°; O1-C2-C4-N5 179°; N6-C7-O8-H11 0°	1.78
3	O1-C2-O3-H10 0°; O1-C2-C4-N5 0°; N6-C7-O8-H11 0°	3.11
4	O1-C2-O3-H10 180°; O1-C2-C4-N5 -180°; N6-C7-O8-H11 -179°; hydrogen bond O3-H···N5 2.13 Å	4.30
5	O1-C2-O3-H10 0°; O1-C2-C4-N5 -180°; N6-C7-O8-H11 180°	6.22